**Calculated geometry and vibrations (isolated molecules, Å, at the energy minimum)**

CSN1C[C@@H](C(F)(F)F)CC1=O, C6H8F3NOS:

20
C6H8F3NOS
F -0.9507 3.2091 -1.4642
H 0.6011 -0.6698 -1.9260
N 0.8854 -0.7254 0.1561
F -1.0895 1.5656 -2.8549
C -1.0200 1.8775 -1.5547
C 0.1280 -0.3085 -1.0176
H 0.0167 -2.3215 2.4108
H 1.0497 1.6009 -1.4096
H 0.2322 -3.9369 1.7048
H -0.7175 1.5820 1.0598
C 0.1643 1.2213 -0.9016
H -0.9499 -2.8271 0.9863
S 1.3446 -2.3265 0.4177
C 0.9123 0.2278 1.1554
H -0.8960 -0.6888 -0.9808
H 0.8517 2.3613 0.8574
F -2.1786 1.5024 -0.9975
O 1.3368 0.0648 2.2729
C 0.0128 -2.8929 1.4868
C 0.2664 1.4846 0.5989

Vibrational wavenumbers, cm⁻¹: 46, 54, 81, 101, 130, 172, 185, 238, 265, 289, 338, 355, 467, 493, 560, 581, 610, 633, 687, 719, 754, 852, 930, 968, 977, 982, 991, 1067, 1125, 1159, 1184, 1201, 1218, 1251, 1266, 1293, 1304, 1343, 1345, 1400, 1436, 1466, 1479, 1492, 1536, 1792, 3038, 3047, 3074, 3094, 3130, 3142, 3151, 3153
Zero-point energy: 91.0 kcal/mol
Entropy at 298.15 K (vibrations below 60 cm^-1 counted as 60): 458.7 J/(mol K)
Rotational constants (GHz): 1.673, 0.446, 0.402

CSN1C[C@@H](O)CC1=O, C5H9NO2S:

18
C5H9NO2S
H -1.8073 0.5968 -2.0970
S 0.9286 -0.3324 2.1825
H 0.5014 1.0238 -2.3514
C 1.1681 0.5600 -0.3487
H 0.2814 -2.3140 -0.2193
O -1.6845 0.0598 -1.3117
H 0.0480 1.8936 2.1951
H -0.6650 -1.4832 -2.2480
H -1.1406 -1.4816 0.4453
O 1.8522 1.5092 -0.0497
C 0.7090 0.1508 -1.7374
N 0.6512 -0.3734 0.5238
H -0.1430 1.0508 3.7486
H -1.2491 0.6774 2.4082
H 1.5128 -0.4190 -2.2073
C -0.5120 -0.7236 -1.4803
C -0.2207 -1.3502 -0.1197
C -0.2305 0.9554 2.6672

Vibrational wavenumbers, cm⁻¹: 51, 63, 115, 151, 177, 252, 292, 316, 370, 392, 475, 567, 587, 705, 721, 804, 874, 914, 976, 983, 988, 989, 1037, 1103, 1175, 1194, 1220, 1259, 1283, 1296, 1346, 1366, 1402, 1422, 1463, 1464, 1490, 1517, 1790, 3045, 3045, 3057, 3068, 3120, 3131, 3141, 3151, 3840
Zero-point energy: 90.3 kcal/mol
Entropy at 298.15 K (vibrations below 60 cm^-1 counted as 60): 408.1 J/(mol K)
Rotational constants (GHz): 2.187, 1.085, 0.929

CSN1CCCC1=O, C5H9NOS:

17
C5H9NOS
H 1.0440 1.9502 -0.6176
H 1.5636 0.6538 0.4684
C 1.0299 -2.0444 -1.5525
S 0.3425 -0.4910 -2.1474
C -1.1748 -0.2928 0.0645
H 0.2523 -2.6213 -1.0593
C -1.1719 0.4621 1.3814
H 0.2688 1.9983 2.0175
H 1.3747 -2.5794 -2.4359
C -0.2606 1.6613 1.1301
H -2.1867 0.7139 1.6746
H 1.8729 -1.8719 -0.8880
O -1.9022 -1.2024 -0.2588
H -0.8436 2.4945 0.7408
N -0.1406 0.2175 -0.6975
C 0.6931 1.1619 0.0429
H -0.7612 -0.2103 2.1369

Vibrational wavenumbers, cm⁻¹: 72, 93, 146, 180, 200, 251, 318, 419, 553, 564, 644, 712, 725, 855, 905, 946, 974, 978, 990, 1032, 1098, 1173, 1196, 1223, 1254, 1276, 1316, 1342, 1352, 1398, 1466, 1474, 1492, 1504, 1535, 1783, 3018, 3045, 3060, 3073, 3117, 3130, 3140, 3142, 3151
Zero-point energy: 87.7 kcal/mol
Entropy at 298.15 K (vibrations below 60 cm^-1 counted as 60): 381.7 J/(mol K)
Rotational constants (GHz): 2.943, 1.402, 1.105

N#C[C@@H]1CC(=O)N(C#N)C1, C6H5N3O:

15
C6H5N3O
N -0.8177 2.4773 2.3490
C -0.3514 -1.4001 -0.4019
H -2.2177 -0.6534 0.3701
H 1.1684 1.4354 -0.8479
H -0.9320 -0.8516 1.5647
C -0.6365 0.8869 0.2817
N 0.7493 -0.6286 -0.8022
C 1.7480 -1.1228 -1.5481
N 2.6265 -1.5121 -2.1961
C -0.7474 1.7798 1.4300
C -1.1540 -0.5323 0.5458
O -0.5667 -2.5237 -0.7531
C 0.8255 0.6762 -0.1512
H 1.4948 0.6448 0.7089
H -1.1891 1.3242 -0.5496

Vibrational wavenumbers, cm⁻¹: 68, 107, 121, 164, 169, 256, 395, 455, 480, 493, 529, 553, 611, 662, 764, 873, 927, 1043, 1052, 1067, 1119, 1187, 1229, 1242, 1284, 1294, 1333, 1378, 1415, 1475, 1535, 1836, 2301, 2303, 3064, 3074, 3086, 3141, 3159
Zero-point energy: 67.5 kcal/mol
Entropy at 298.15 K (vibrations below 60 cm^-1 counted as 60): 391.6 J/(mol K)
Rotational constants (GHz): 2.920, 0.869, 0.689